Geometry, computed (gas phase, Å, at the energy minimum)

12
C5H5BrS
C 0.0819 -0.2732 0.5035
C -0.2999 0.9696 -1.4383
H 1.2003 -0.9231 2.2190
C -0.3316 0.9203 -0.0138
C 0.1424 -0.2038 -1.9664
C 0.1770 -0.6764 1.9391
H -0.5873 1.8202 -2.0353
H -0.6513 1.7440 0.6071
S 0.5207 -1.3657 -0.7592
H -0.4477 -1.5426 2.1533
H -0.1580 0.1469 2.5665
Br 0.3535 -0.6163 -3.7754

Structure: Cc1ccc(Br)s1

13
C6H5NS
C 0.3217 -0.8588 -1.3984
C -1.0510 0.2316 0.1086
C -0.9646 -0.4814 -1.1117
N 1.1419 -2.1681 -3.4612
H 1.1245 1.9248 1.8752
C 0.4435 1.0875 2.0207
H -1.9717 0.6194 0.5168
C 0.7707 -1.5797 -2.5340
C 0.1581 0.3886 0.7313
H -1.7988 -0.7079 -1.7565
S 1.4202 -0.3413 -0.1769
H -0.4849 1.4722 2.4367
H 0.8904 0.4131 2.7494

Structure: Cc1ccc(C#N)s1

24
C9H14S
C -1.9615 -1.1434 -0.7935
C 1.2136 1.2396 3.5708
H 0.3497 1.1277 4.2251
C 0.8441 1.0508 2.1354
H -2.5850 -0.2577 -0.6718
C 0.3281 -2.0178 -1.2739
S 0.1660 -0.4313 1.5725
C -0.5226 -0.7503 -1.1428
H -2.3858 -1.7613 -1.5864
H 1.3719 2.9287 1.2357
H 0.5321 1.9789 -1.0628
C 0.0425 0.1368 -0.0593
H -0.9230 -0.6550 -3.2537
H 1.3630 -1.7657 -1.5045
H -1.9966 -1.7119 0.1360
H 1.9676 0.5201 3.8886
H 0.4936 0.2782 -2.7653
C 0.5113 1.4169 -0.1420
H 1.6185 2.2398 3.7115
C 0.9670 1.9356 1.1060
H -0.0624 -2.6507 -2.0721
H 0.3179 -2.5929 -0.3479
C -0.5178 -0.0072 -2.4762
H -1.1320 0.8920 -2.4295

Structure: Cc1ccc(C(C)(C)C)s1

16
C6H7NOS
H 3.8665 1.5909 0.4941
O 2.0479 1.2775 2.1268
H -3.2323 -1.5149 -0.6521
C 0.7751 0.4283 0.3352
H 1.0535 0.5353 -1.8111
H 3.0441 0.8497 -0.8167
H -1.2936 -0.6052 -2.0754
S -0.4635 -0.1230 1.3895
N 2.9993 1.3128 0.0709
C -1.4453 -0.6298 0.0756
C 1.9822 1.0280 0.9373
C -2.7811 -1.2598 0.3043
H -3.4542 -0.5836 0.8295
H -2.6951 -2.1704 0.8954
C -0.8380 -0.3712 -1.1249
C 0.4345 0.2353 -0.9784

Structure: Cc1ccc(C(N)=O)s1

14
C5H7NS
S -0.2879 0.5341 1.2679
C -0.7977 -0.6529 0.1116
H -2.0804 -2.2483 -0.4313
H -2.8286 -1.0898 0.6670
H 2.0823 2.1537 1.5416
H 2.4732 2.4049 -0.0400
H 1.6387 0.6785 -1.7735
C -0.0558 -0.5534 -1.0243
H -1.6477 -2.2451 1.2780
H -0.2119 -1.1989 -1.8763
N 1.7169 2.2344 0.6050
C 0.9491 0.4612 -0.9717
C -1.8999 -1.6083 0.4302
C 0.9495 1.1300 0.2158

Structure: Cc1ccc(N)s1

13
C5H6OS
C -0.3404 1.5061 0.1597
C -0.8411 0.2065 0.4856
O 1.6282 2.4133 -1.0166
H -0.8246 2.4352 0.4207
H -1.7596 0.0383 1.0283
H 1.2380 3.2594 -0.7857
H 0.5622 -2.7480 0.7535
C -0.0535 -0.8133 0.0489
S 1.3383 -0.1982 -0.7828
H -0.3443 -2.7855 -0.7564
C -0.2581 -2.2839 0.2069
C 0.8316 1.4301 -0.5253
H -1.1768 -2.4602 0.7631

Structure: Cc1ccc(O)s1